Tautomers, computed (isolated molecules, 298.15 K, ±1.4 to 3 kJ/mol)

{"tautomer_a": "C=C(O)ON=Cc1ccco1", "tautomer_b": "CC(=O)ON=Cc1ccco1", "delta_h_a_to_b_kj_per_mol": -99.3, "delta_g_a_to_b_kj_per_mol": -98.6}
{"tautomer_a": "S=c1[nH]cc(Br)s1", "tautomer_b": "Sc1ncc(Br)s1", "delta_h_a_to_b_kj_per_mol": 9.5, "delta_g_a_to_b_kj_per_mol": 7.2}
{"tautomer_a": "O=CC=C=[N+]([O-])O", "tautomer_b": "O=CC=C[N+](=O)[O-]", "delta_h_a_to_b_kj_per_mol": -157.2, "delta_g_a_to_b_kj_per_mol": -155.5}
{"tautomer_a": "CC(O)=NC1(O)CCCCC1C(F)F", "tautomer_b": "CC(=O)NC1(O)CCCCC1C(F)F", "delta_h_a_to_b_kj_per_mol": -63.4, "delta_g_a_to_b_kj_per_mol": -64.2}
{"tautomer_a": "C=C(O)NC1(O)CCCCC1C(F)F", "tautomer_b": "CC(=O)NC1(O)CCCCC1C(F)F", "delta_h_a_to_b_kj_per_mol": -118.4, "delta_g_a_to_b_kj_per_mol": -120.8}
{"tautomer_a": "CCOc1cc(F)c(C(C=O)C(=N)O)nn1", "tautomer_b": "CCOc1cc(F)c(C(C=O)C(N)=O)nn1", "delta_h_a_to_b_kj_per_mol": -49.8, "delta_g_a_to_b_kj_per_mol": -50.8}
{"tautomer_a": "CCOc1cc(F)c(C(=CO)C(=N)O)nn1", "tautomer_b": "CCOc1cc(F)c(C(C=O)C(N)=O)nn1", "delta_h_a_to_b_kj_per_mol": -49.8, "delta_g_a_to_b_kj_per_mol": -54.3}
{"tautomer_a": "CCOC1=NNC(=C(C=O)C(=N)O)C(F)=C1", "tautomer_b": "CCOc1cc(F)c(C(C=O)C(N)=O)nn1", "delta_h_a_to_b_kj_per_mol": -42.5, "delta_g_a_to_b_kj_per_mol": -49.3}
{"tautomer_a": "CCOc1cc(F)c(C(C=O)=C(N)O)nn1", "tautomer_b": "CCOc1cc(F)c(C(C=O)C(N)=O)nn1", "delta_h_a_to_b_kj_per_mol": 13.3, "delta_g_a_to_b_kj_per_mol": 7.4}
{"tautomer_a": "CSC1CCCC(N=C(C)O)C1", "tautomer_b": "CSC1CCCC(NC(C)=O)C1", "delta_h_a_to_b_kj_per_mol": -56.1, "delta_g_a_to_b_kj_per_mol": -58.3}
{"tautomer_a": "C=C(O)NC1CCCC(SC)C1", "tautomer_b": "CSC1CCCC(NC(C)=O)C1", "delta_h_a_to_b_kj_per_mol": -104.2, "delta_g_a_to_b_kj_per_mol": -107.7}
{"tautomer_a": "CC=C1C=CN=C(N(C)C)N1", "tautomer_b": "CCc1ccnc(N(C)C)n1", "delta_h_a_to_b_kj_per_mol": -85.9, "delta_g_a_to_b_kj_per_mol": -86.2}
{"tautomer_a": "CC=C1C=CNC(N(C)C)=N1", "tautomer_b": "CCc1ccnc(N(C)C)n1", "delta_h_a_to_b_kj_per_mol": -92.3, "delta_g_a_to_b_kj_per_mol": -94.4}
{"tautomer_a": "NCc1ncc(C2CC2)[nH]1", "tautomer_b": "NCc1nc(C2CC2)c[nH]1", "delta_h_a_to_b_kj_per_mol": -6.6, "delta_g_a_to_b_kj_per_mol": -6.3}
{"tautomer_a": "C=CC1CC(=C(O)OC)CO1", "tautomer_b": "C=CC1CC(C(=O)OC)CO1", "delta_h_a_to_b_kj_per_mol": -116.1, "delta_g_a_to_b_kj_per_mol": -114.0}
{"tautomer_a": "O=c1cc(C2CC2)o[nH]1", "tautomer_b": "Oc1cc(C2CC2)on1", "delta_h_a_to_b_kj_per_mol": -15.1, "delta_g_a_to_b_kj_per_mol": -15.0}
{"tautomer_a": "NS(=O)(=O)C1=CCC(=NCBr)C(CN=O)=C1", "tautomer_b": "NS(=O)(=O)c1ccc(NCBr)c(C=NO)c1", "delta_h_a_to_b_kj_per_mol": -199.9, "delta_g_a_to_b_kj_per_mol": -195.8}
{"tautomer_a": "NS(=O)(=O)C1=CC(=C=NO)C(=NCBr)CC1", "tautomer_b": "NS(=O)(=O)c1ccc(NCBr)c(C=NO)c1", "delta_h_a_to_b_kj_per_mol": -210.2, "delta_g_a_to_b_kj_per_mol": -208.1}
{"tautomer_a": "NS(=O)(=O)C1=CC(=CN=O)C(=NCBr)CC1", "tautomer_b": "NS(=O)(=O)c1ccc(NCBr)c(C=NO)c1", "delta_h_a_to_b_kj_per_mol": -201.3, "delta_g_a_to_b_kj_per_mol": -200.6}
{"tautomer_a": "NS(=O)(=O)C1=CCC(=NCBr)C(C=NO)=C1", "tautomer_b": "NS(=O)(=O)c1ccc(NCBr)c(C=NO)c1", "delta_h_a_to_b_kj_per_mol": -131.9, "delta_g_a_to_b_kj_per_mol": -127.9}
{"tautomer_a": "SC(=CC1CO1)OCC1CC1", "tautomer_b": "S=C(CC1CO1)OCC1CC1", "delta_h_a_to_b_kj_per_mol": -58.6, "delta_g_a_to_b_kj_per_mol": -56.5}